Conformers, calculated (isolated molecules, atoms numbered as in the SMILES, hydrogens last, from a machine-learned potential, ±0.1 kcal/mol)

CO[C@]1(C(C)(C)C)CCC[C@@H](/C(=N/O)S(C)(=O)=O)[C@H]1[N+](=O)[O-]:

| conformer | shape | relative energy (kcal/mol) |
| --- | --- | --- |
| 1 | C1-O2-C3-C4 -65°; O2-C3-C4-C5 -157°; C10-C11-C12-N13 20°; C12-N13-O14-H42 179°; C11-C12-S15-C16 -123°; O2 on C3 axial; C4 on C3 equatorial; C12 on C11 equatorial; N20 on C19 axial | 0.00 |
| 2 | C1-O2-C3-C4 91°; O2-C3-C4-C5 62°; C10-C11-C12-N13 22°; C12-N13-O14-H42 179°; C11-C12-S15-C16 -123°; O2 on C3 axial; C4 on C3 equatorial; C12 on C11 equatorial; N20 on C19 axial | 1.45 |
| 3 | C1-O2-C3-C4 -66°; O2-C3-C4-C5 -40°; C10-C11-C12-N13 106°; C12-N13-O14-H42 177°; C11-C12-S15-C16 -132°; O2 on C3 axial; C4 on C3 equatorial; C12 on C11 equatorial; N20 on C19 axial | 4.77 |

CO[C@]1(C(C)(C)CS)N[C@H](S)C[C@H](S)[C@H]1N:

| conformer | shape | relative energy (kcal/mol) |
| --- | --- | --- |
| 1 | C1-O2-C3-C4 179°; O2-C3-C4-C5 40°; C3-C4-C7-S8 169°; C4-C7-S8-H28 156°; N9-C10-S11-H31 -59°; O2 on C3 equatorial; C4 on C3 axial; S11 on C10 equatorial; S14 on C13 equatorial; N16 on C15 equatorial | 0.00 |
| 2 | C1-O2-C3-C4 160°; O2-C3-C4-C5 154°; C3-C4-C7-S8 58°; C4-C7-S8-H28 4°; N9-C10-S11-H31 74°; O2 on C3 equatorial; C4 on C3 axial; S11 on C10 equatorial; S14 on C13 equatorial; N16 on C15 equatorial | 0.53 |
| 3 | C1-O2-C3-C4 176°; O2-C3-C4-C5 158°; C3-C4-C7-S8 -84°; C4-C7-S8-H28 68°; N9-C10-S11-H31 -59°; O2 on C3 equatorial; C4 on C3 axial; S11 on C10 equatorial; S14 on C13 equatorial; N16 on C15 equatorial | 1.07 |
| 4 | C1-O2-C3-C4 -176°; O2-C3-C4-C5 36°; C3-C4-C7-S8 60°; C4-C7-S8-H28 -12°; N9-C10-S11-H31 72°; O2 on C3 equatorial; C4 on C3 axial; S11 on C10 equatorial; S14 on C13 equatorial; N16 on C15 equatorial | 3.22 |
| 5 | C1-O2-C3-C4 160°; O2-C3-C4-C5 41°; C3-C4-C7-S8 173°; C4-C7-S8-H28 75°; N9-C10-S11-H31 153°; O2 on C3 equatorial; C4 on C3 axial; S11 on C10 equatorial; S14 on C13 equatorial; N16 on C15 equatorial | 3.49 |

CO[C@]1(C(C)(C)CS)N[C@H](S)C[C@H](S)[C@@H]1N:

| conformer | shape | relative energy (kcal/mol) |
| --- | --- | --- |
| 1 | C1-O2-C3-C4 67°; O2-C3-C4-C5 -86°; C3-C4-C7-S8 171°; C4-C7-S8-H28 77°; N9-C10-S11-H31 75°; O2 on C3 axial; C4 on C3 equatorial; S11 on C10 axial; S14 on C13 axial; N16 on C15 equatorial | 0.00 |
| 2 | C1-O2-C3-C4 153°; O2-C3-C4-C5 55°; C3-C4-C7-S8 -178°; C4-C7-S8-H28 -170°; N9-C10-S11-H31 -80° | 0.90 |
| 3 | C1-O2-C3-C4 67°; O2-C3-C4-C5 164°; C3-C4-C7-S8 169°; C4-C7-S8-H28 -74°; N9-C10-S11-H31 -75°; hydrogen bond N16-H···O2 1.94 Å | 1.74 |
| 4 | C1-O2-C3-C4 67°; O2-C3-C4-C5 37°; C3-C4-C7-S8 -179°; C4-C7-S8-H28 83°; N9-C10-S11-H31 -85°; O2 on C3 axial; C4 on C3 equatorial; S11 on C10 axial; S14 on C13 axial; N16 on C15 equatorial | 4.44 |
| 5 | C1-O2-C3-C4 63°; O2-C3-C4-C5 157°; C3-C4-C7-S8 123°; C4-C7-S8-H28 -74°; N9-C10-S11-H31 63°; O2 on C3 axial; C4 on C3 equatorial; S11 on C10 axial; S14 on C13 axial; N16 on C15 equatorial | 4.68 |

CO[C@]1(C(C)(C)CS)N[C@H](S)C[C@@H](S)[C@@H]1N:

| conformer | shape | relative energy (kcal/mol) |
| --- | --- | --- |
| 1 | C1-O2-C3-C4 65°; O2-C3-C4-C5 155°; C3-C4-C7-S8 179°; C4-C7-S8-H28 81°; N9-C10-S11-H31 -66°; O2 on C3 axial; C4 on C3 equatorial; S11 on C10 axial; S14 on C13 equatorial; N16 on C15 equatorial | 0.00 |
| 2 | C1-O2-C3-C4 68°; O2-C3-C4-C5 155°; C3-C4-C7-S8 176°; C4-C7-S8-H28 -79°; N9-C10-S11-H31 83°; O2 on C3 axial; C4 on C3 equatorial; S11 on C10 axial; S14 on C13 equatorial; N16 on C15 equatorial | 1.56 |
| 3 | C1-O2-C3-C4 68°; O2-C3-C4-C5 -85°; C3-C4-C7-S8 -89°; C4-C7-S8-H28 99°; N9-C10-S11-H31 86°; O2 on C3 axial; C4 on C3 equatorial; S11 on C10 axial; S14 on C13 equatorial; N16 on C15 equatorial | 3.65 |
| 4 | C1-O2-C3-C4 74°; O2-C3-C4-C5 33°; C3-C4-C7-S8 175°; C4-C7-S8-H28 -77°; N9-C10-S11-H31 68° | 4.25 |
| 5 | C1-O2-C3-C4 174°; O2-C3-C4-C5 74°; C3-C4-C7-S8 -62°; C4-C7-S8-H28 -76°; N9-C10-S11-H31 77°; hydrogen bond N16-H···O2 2.14 Å | 4.68 |